**Electron affinities of radicals (computed, gas phase, 298.15 K, ±2 kJ/mol)**

radical,anion,electron affinity (kJ/mol)
O=CC1=C[N]C(Cc2ccccc2)=N1,O=Cc1c[n-]c(Cc2ccccc2)n1,322